# Computed conformers of CCO[C@@H]1C[C@@](Cl)(CCO)N[C@@](F)(Cl)[C@H]1F (isolated molecules, atoms numbered as in the SMILES, hydrogens last, ±0.004 eV)

conformer: shape, energy above the lowest (eV)
1: C1-C2-O3-C4 172°; C2-O3-C4-C5 -168°; C5-C6-C8-C9 -179°; C6-C8-C9-O10 -69°; C8-C9-O10-H29 172°; hydrogen bond N11-H···O10 1.98 Å, 0.000
2: C1-C2-O3-C4 -175°; C2-O3-C4-C5 -66°; C5-C6-C8-C9 -63°; C6-C8-C9-O10 70°; C8-C9-O10-H29 177°; O3 on C4 axial; Cl7 on C6 axial; C8 on C6 equatorial; F13 on C12 axial; Cl14 on C12 equatorial; F16 on C15 axial, 0.032
3: C1-C2-O3-C4 64°; C2-O3-C4-C5 -175°; C5-C6-C8-C9 -178°; C6-C8-C9-O10 -68°; C8-C9-O10-H29 172°; hydrogen bond N11-H···O10 1.98 Å, 0.052
4: C1-C2-O3-C4 -173°; C2-O3-C4-C5 -66°; C5-C6-C8-C9 -56°; C6-C8-C9-O10 180°; C8-C9-O10-H29 70°; O3 on C4 axial; Cl7 on C6 axial; C8 on C6 equatorial; F13 on C12 axial; Cl14 on C12 equatorial; F16 on C15 axial, 0.075
5: C1-C2-O3-C4 179°; C2-O3-C4-C5 -159°; C5-C6-C8-C9 -60°; C6-C8-C9-O10 74°; C8-C9-O10-H29 179°; O3 on C4 axial; Cl7 on C6 axial; C8 on C6 equatorial; F13 on C12 axial; Cl14 on C12 equatorial; F16 on C15 axial, 0.077